# Enthalpies of isomers (calculated, gas phase, 298.15 K)

## C12H20BrCl2NO4 (±0.3 kcal/mol)

{"isomer": "CO[C@H]1[C@H]2[C@H](O[C@]2(N)[C@H](O)Br)[C@H](O)[C@@]1(Cl)C(C)(C)CCl", "relative_enthalpy_kcal_per_mol": 0.6}
{"isomer": "CO[C@H]1[C@H]2[C@@H](O[C@@]2(N)[C@H](O)Br)[C@H](O)[C@@]1(Cl)C(C)(C)CCl", "relative_enthalpy_kcal_per_mol": 29.5}
{"isomer": "CO[C@H]1[C@H]2[C@@H](O[C@]2(N)[C@H](O)Br)[C@H](O)[C@@]1(Cl)C(C)(C)CCl", "relative_enthalpy_kcal_per_mol": 29.1}
{"isomer": "CO[C@H]1[C@H]2[C@H](O[C@]2(N)[C@@H](O)Br)[C@H](O)[C@@]1(Cl)C(C)(C)CCl", "relative_enthalpy_kcal_per_mol": 0.0}

## C12H21NO2S (±0.3 kcal/mol)

{"isomer": "CSCC#C[C@H]1CCCC[C@@H]1O[C@H](C)NO", "relative_enthalpy_kcal_per_mol": 0.0}
{"isomer": "CSCC#C[C@H]1CCCC[C@@H]1O[C@@H](C)NO", "relative_enthalpy_kcal_per_mol": 0.9}
{"isomer": "CSCC#C[C@H]1CCCC[C@H]1O[C@@H](C)NO", "relative_enthalpy_kcal_per_mol": 1.0}
{"isomer": "CSCC#C[C@H]1CCCC[C@H]1O[C@H](C)NO", "relative_enthalpy_kcal_per_mol": 0.7}

## C8H14BrClO3 (±0.2 kcal/mol)

{"isomer": "CCO[C@H]1CCO[C@H](Br)[C@H](Cl)CO1", "relative_enthalpy_kcal_per_mol": 3.2}
{"isomer": "CCO[C@H]1CCO[C@H](Br)[C@@H](Cl)CO1", "relative_enthalpy_kcal_per_mol": 2.4}
{"isomer": "CCO[C@H]1CCO[C@@H](Br)[C@H](Cl)CO1", "relative_enthalpy_kcal_per_mol": 0.0}
{"isomer": "CCO[C@H]1CCO[C@@H](Br)[C@@H](Cl)CO1", "relative_enthalpy_kcal_per_mol": 4.7}

## C16H27N5O3 (±1 kcal/mol)

{"isomer": "CCONC[C@H](c1ccccc1)N1C[C@H](CO)[C@]1(NN)NC(C)=O", "relative_enthalpy_kcal_per_mol": 33.7}
{"isomer": "OCC[C@H]1CN[C@]2(C[C@H](CC3CCC3)Oc3nnno3)NCC[C@H]12", "relative_enthalpy_kcal_per_mol": 38.6}
{"isomer": "NN[C@H]1CCCC[C@H]1OC[C@@H]1CC[C@@H](C(=O)Nc2ncon2)CC1", "relative_enthalpy_kcal_per_mol": 0.7}
{"isomer": "CC(C)[C@H](O)Nc1nc(/C=C/[C@@H]2C[C@@H]3C[C@H](NO)[C@]3(C)CO2)n[nH]1", "relative_enthalpy_kcal_per_mol": 25.5}
{"isomer": "CN[C@H]1C[C@@H](C(=O)N[C@H]2CCCOC2)CC[C@H]1CNc1cnno1", "relative_enthalpy_kcal_per_mol": 0.0}

## C5H13NOSi (±0.4 kcal/mol)

{"isomer": "CC(=O)[SiH2]CN(C)C", "relative_enthalpy_kcal_per_mol": 54.8}
{"isomer": "CC/N=C(\\C[SiH3])OC", "relative_enthalpy_kcal_per_mol": 47.7}
{"isomer": "C/N=C(\\C[SiH3])CCO", "relative_enthalpy_kcal_per_mol": 48.7}
{"isomer": "C[Si](C)(C)CC(=N)O", "relative_enthalpy_kcal_per_mol": 0.0}
{"isomer": "C/N=C(\\C[SiH3])COC", "relative_enthalpy_kcal_per_mol": 62.6}
{"isomer": "NCCO[SiH2]C1CC1", "relative_enthalpy_kcal_per_mol": 33.2}

## C13H19N (±0.2 kcal/mol)

{"isomer": "Cc1ccc(C/N=C\\C(C)(C)C)cc1", "relative_enthalpy_kcal_per_mol": 7.5}
{"isomer": "Cc1ccc(C/N=C/C(C)(C)C)cc1", "relative_enthalpy_kcal_per_mol": 0.0}